Calculated bond strengths (isolated molecules, 298.15 K, machine-learned potential, ±0.4 kcal/mol):

CP(C)C1CO1:

| bond | radicals formed | bond dissociation enthalpy (kcal/mol) |
| --- | --- | --- |
| C-P | [CH3] + C[P]C1CO1 | 74.6 |
| C-P | C[P]C + [CH]1CO1 | 77.4 |
| C-H | CP(C)[C]1CO1 + [H] | 97.8 |
| C-H | [CH2]P(C)C1CO1 + [H] | 98.4 |
| C-H | CP(C)C1[CH]O1 + [H] | 103.2 |

CS(=O)(=O)C1CO1:

| bond | radicals formed | bond dissociation enthalpy (kcal/mol) |
| --- | --- | --- |
| C-S | [CH3] + O=[S](=O)C1CO1 | 73.3 |
| C-S | C[S](=O)=O + [CH]1CO1 | 73.9 |
| C-H | CS(=O)(=O)[C]1CO1 + [H] | 104.3 |
| C-H | [CH2]S(=O)(=O)C1CO1 + [H] | 104.7 |
| C-H | CS(=O)(=O)C1[CH]O1 + [H] | 105.5 |

CSC1CO1:

| bond | radicals formed | bond dissociation enthalpy (kcal/mol) |
| --- | --- | --- |
| C-S | [CH3] + [S]C1CO1 | 73.3 |
| C-S | C[S] + [CH]1CO1 | 78.6 |
| C-H | [CH2]SC1CO1 + [H] | 95.1 |
| C-H | CS[C]1CO1 + [H] | 98.9 |
| C-H | CSC1[CH]O1 + [H] | 103.4 |

C[Si](C)(C)C1CO1:

| bond | radicals formed | bond dissociation enthalpy (kcal/mol) |
| --- | --- | --- |
| C-Si | [CH3] + C[Si](C)C1CO1 | 92.6 |
| C-Si | C[Si](C)C + [CH]1CO1 | 93.3 |
| C-H | C[Si](C)(C)[C]1CO1 + [H] | 96.4 |
| C-H | [CH2][Si](C)(C)C1CO1 + [H] | 101.3 |
| C-H | C[Si](C)(C)C1[CH]O1 + [H] | 103.3 |

ClCC1CO1:

| bond | radicals formed | bond dissociation enthalpy (kcal/mol) |
| --- | --- | --- |
| C-Cl | [Cl] + [CH2]C1CO1 | 81.5 |
| C-C | [CH2]Cl + [CH]1CO1 | 94.1 |
| C-H | Cl[CH]C1CO1 + [H] | 96.4 |
| C-H | ClCC1[CH]O1 + [H] | 104.2 |
| C-H | ClC[C]1CO1 + [H] | 104.6 |

FC(F)C1CO1:

| bond | radicals formed | bond dissociation enthalpy (kcal/mol) |
| --- | --- | --- |
| C-C | F[CH]F + [CH]1CO1 | 98.8 |
| C-H | F[C](F)C1CO1 + [H] | 101.1 |
| C-H | FC(F)C1[CH]O1 + [H] | 104.5 |
| C-H | FC(F)[C]1CO1 + [H] | 105.0 |
| C-F | [F] + F[CH]C1CO1 | 118.1 |

FC1CO1:

| bond | radicals formed | bond dissociation enthalpy (kcal/mol) |
| --- | --- | --- |
| C-H | FC1[CH]O1 + [H] | 104.4 |
| C-H | F[C]1CO1 + [H] | 106.1 |
| C-F | [F] + [CH]1CO1 | 122.3 |

FCC1CO1:

| bond | radicals formed | bond dissociation enthalpy (kcal/mol) |
| --- | --- | --- |
| C-C | [CH2]F + [CH]1CO1 | 96.4 |
| C-H | F[CH]C1CO1 + [H] | 97.8 |
| C-H | FCC1[CH]O1 + [H] | 103.3 |
| C-H | FC[C]1CO1 + [H] | 104.1 |
| C-F | [F] + [CH2]C1CO1 | 108.6 |